Bond dissociation enthalpy by substituent (calculated, isolated molecules, 298.15 K, ±0.02 eV)

substituent: molecule; product; bond dissociation enthalpy (eV)
- vinyl: C=CCC(=O)C(C)=O; C=CCC(=O)[C]=O + [CH3]; 3.663
- 2-thienyl: CC(=O)C(=O)Cc1cccs1; [CH3] + O=[C]C(=O)Cc1cccs1; 3.665
- aminomethyl: CC(=O)C(=O)CCN; [CH3] + NCCC(=O)[C]=O; 3.668
- hydroxy: CC(=O)C(=O)CO; [CH3] + O=[C]C(=O)CO; 3.732
- 4-pyridyl: CC(=O)C(=O)Cc1ccncc1; [CH3] + O=[C]C(=O)Cc1ccncc1; 3.699

- cyano: N#CC(N)CC1CC1; N#C[CH]CC1CC1 + [NH2]; 3.399
- 2-oxopropyl: CC(=O)CC(N)CC1CC1; CC(=O)C[CH]CC1CC1 + [NH2]; 3.799
- 4-aminophenyl: Nc1ccc(C(N)CC2CC2)cc1; Nc1ccc([CH]CC2CC2)cc1 + [NH2]; 3.237
- 2-hydroxyethyl: NC(CCO)CC1CC1; [NH2] + OCC[CH]CC1CC1; 3.849
- fluoromethyl: NC(CF)CC1CC1; [NH2] + FC[CH]CC1CC1; 3.791

- 4-methylphenyl: Cc1ccc(CC(=N)c2ccc(C#N)cc2)cc1; Cc1ccc(CC(=[N])c2ccc(C#N)cc2)cc1 + [H]; 4.015
- cyclobutyl: N#Cc1ccc(C(=N)CC2CCC2)cc1; [N]=C(CC1CCC1)c1ccc(C#N)cc1 + [H]; 3.972
- cyclopropyl: N#Cc1ccc(C(=N)CC2CC2)cc1; [N]=C(CC1CC1)c1ccc(C#N)cc1 + [H]; 4.013
- dimethylphosphino: CP(C)CC(=N)c1ccc(C#N)cc1; CP(C)CC(=[N])c1ccc(C#N)cc1 + [H]; 3.991
- chloromethyl: N#Cc1ccc(C(=N)CCCl)cc1; [N]=C(CCCl)c1ccc(C#N)cc1 + [H]; 3.975